Enthalpies of isomers of C10H18FN3O3S (calculated, isolated molecules, 298.15 K, from a machine-learned potential, ±1.2 kJ/mol)

| isomer | enthalpy above the lowest of these (kJ/mol) |
| --- | --- |
| C[C@]1(F)C[C@@H]2[C@H](NCCCS[C@H]2[N+](=O)[O-])[C@@H]1NO | 0 |
| C[C@]1(F)C[C@H]2[C@@H](NCCCS[C@@H]2[N+](=O)[O-])[C@H]1NO | 6 |
| C[C@]1(F)C[C@H]2[C@@H](NCCCS[C@H]2[N+](=O)[O-])[C@@H]1NO | 13 |
| C[C@]1(F)C[C@H]2[C@@H](NCCCS[C@H]2[N+](=O)[O-])[C@H]1NO | 22 |